**Conformers of NC(=O)N(C(=O)c1cccc(Cl)n1)[C@@H]1CCCO1 (computed, isolated molecules, atoms numbered as in the SMILES, hydrogens last, ±0.4 kJ/mol)**

| conformer | shape | ΔE (kJ/mol) |
| --- | --- | --- |
| 1 | H19-N1-C2-O3 -1°; N1-C2-N4-C5 -8°; C2-N4-C5-O6 13°; N4-C5-C7-C8 -142°; C2-N4-C14-C15 67°; hydrogen bond N1-H···O6 1.84 Å | 0.00 |
| 2 | H19-N1-C2-O3 1°; N1-C2-N4-C5 5°; C2-N4-C5-O6 -16°; N4-C5-C7-C8 137°; C2-N4-C14-C15 -87°; hydrogen bond N1-H···O6 1.85 Å | 2.36 |
| 3 | H19-N1-C2-O3 -12°; N1-C2-N4-C5 -151°; C2-N4-C5-O6 -154°; N4-C5-C7-C8 -152°; C2-N4-C14-C15 53°; hydrogen bond N1-H···O18 2.13 Å | 3.33 |
| 4 | H19-N1-C2-O3 -13°; N1-C2-N4-C5 -30°; C2-N4-C5-O6 35°; N4-C5-C7-C8 -147°; C2-N4-C14-C15 -47°; hydrogen bond N1-H···O6 1.89 Å | 8.38 |